Bond strengths of CC(=O)CC(=O)OOC(C)=O (computed, gas phase, 298.15 K, some bonds left out, from a machine-learned potential, ±2 kJ/mol)

bond: radicals formed; bond dissociation enthalpy (kJ/mol)
O-O: CC(=O)CC([O])=O + CC([O])=O; 153
C-C: acetyl radical (C[C]=O) + [CH2]C(=O)OOC(C)=O; 331
C-O: CC(=O)C[C]=O + CC(=O)O[O]; 359
C-O: CC(=O)CC(=O)O[O] + acetyl radical (C[C]=O); 362
C-C: methyl radical ([CH3]) + CC(=O)OOC(=O)C[C]=O; 365
C-H: CC(=O)[CH]C(=O)OOC(C)=O + hydrogen atom ([H]); 393
C-H: [CH2]C(=O)CC(=O)OOC(C)=O + hydrogen atom ([H]); 402
C-H: [CH2]C(=O)OOC(=O)CC(C)=O + hydrogen atom ([H]); 416